# Effects of one substituent (computed, gas phase, 298.15 K, ±0.5 kcal/mol)

## Bond dissociation enthalpy

substituent	molecule	product	bond dissociation enthalpy (kcal/mol)
methyl	CN1CC(Cl)CC1=O	CN1[CH]C(Cl)CC1=O + [H]	89.8
acetoxy	CC(=O)ON1CC(Cl)CC1=O	CC(=O)ON1[CH]C(Cl)CC1=O + [H]	93.3
methoxy	CON1CC(Cl)CC1=O	CON1[CH]C(Cl)CC1=O + [H]	91.4
phenyl	O=C1CC(Cl)CN1c1ccccc1	O=C1CC(Cl)[CH]N1c1ccccc1 + [H]	90.9
hydroxy	O=C1CC(Cl)CN1O	O=C1CC(Cl)[CH]N1O + [H]	91.0
hydroxymethyl	O=C1CC(Cl)CN1CO	O=C1CC(Cl)[CH]N1CO + [H]	91.5
aminomethyl	NCN1CC(Cl)CC1=O	NCN1[CH]C(Cl)CC1=O + [H]	89.4
formyl	O=CN1CC(Cl)CC1=O	O=CN1[CH]C(Cl)CC1=O + [H]	93.3

substituent	molecule	product	bond dissociation enthalpy (kcal/mol)
isopropyl	CC(C)CC(=O)CC1CC1	CC(C)CC(=O)[CH]C1CC1 + [H]	88.1
2-thienyl	O=C(Cc1cccs1)CC1CC1	O=C([CH]C1CC1)Cc1cccs1 + [H]	87.8
methylsulfonyl	CS(=O)(=O)CC(=O)CC1CC1	CS(=O)(=O)CC(=O)[CH]C1CC1 + [H]	87.3
vinyl	C=CCC(=O)CC1CC1	C=CCC(=O)[CH]C1CC1 + [H]	87.8
tert-butyl	CC(C)(C)CC(=O)CC1CC1	CC(C)(C)CC(=O)[CH]C1CC1 + [H]	87.5
cyano	N#CCC(=O)CC1CC1	N#CCC(=O)[CH]C1CC1 + [H]	86.7
chloro	O=C(CCl)CC1CC1	O=C([CH]C1CC1)CCl + [H]	86.8
trifluoromethyl	O=C(CC1CC1)CC(F)(F)F	O=C([CH]C1CC1)CC(F)(F)F + [H]	86.8

## Deprotonation enthalpy

substituent	molecule	product	deprotonation enthalpy (kcal/mol)
nitro	CC(=O)C(C)C[N+](=O)[O-]	CC(=O)[C-](C)C[N+](=O)[O-]	353.0
cyclopropyl	CC(=O)C(C)CC1CC1	CC(=O)[C-](C)CC1CC1	369.1
ethyl	CCCC(C)C(C)=O	CCC[C-](C)C(C)=O	368.9
hydroxymethyl	CC(=O)C(C)CCO	CC(=O)[C-](C)CCO	357.2
phenyl	CC(=O)C(C)Cc1ccccc1	CC(=O)[C-](C)Cc1ccccc1	363.7
tert-butyl	CC(=O)C(C)CC(C)(C)C	CC(=O)[C-](C)CC(C)(C)C	365.8
carbamoyl	CC(=O)C(C)CC(N)=O	CC(=O)[C-](C)CC(N)=O	352.6
methylthio	CSCC(C)C(C)=O	CSC[C-](C)C(C)=O	359.5